Molecules heated until they break, 1.5 ps at each temperature, calculated

SMILES,first breaks at (K),bonds broken,pieces
O=[N+]([O-])c1ccc2c(c1)C1([N+](=O)[O-])c3ccc([N+](=O)[O-])cc3C2([N+](=O)[O-])c2cc([N+](=O)[O-])ccc21,3200,2 C–C,C14H6N4O8 and C6H3NO2
NOOCPC12C3(PCOON)C4(PCOON)C1(PCOON)C1(PCOON)C2(PCOON)C3(PCOON)C41PCOON,1000,4 C–P and 4 O–O,"C12H24N4O8P8, 4 CH2O and 4 H2NO"
O=C(O)NC(=O)NC12CC3CC(C1)CC(NC(=O)NC(=O)O)(C3)C2,3200,C–N and 2 O–H,C13H20N4O4 and CO2
SNC#C[SiH]1O[Si](C#CNS)(C#CNS)O[Si](C#CNS)(C#CNS)O1,3200,2 N–S,C10H9N5O3S3Si3 and 2 HS
O=C(F)N=NC1CCCC(N=NC(=O)F)C1,3200,"C–C, C–F and 2 C–N","C7H10FN2O, CO (carbon monoxide), N2 (nitrogen) and F"
CC1C(C)C(C)C1C,2500,C–C,C7H13 and CH3
CC(C)(SS[SiH]([SiH2]SCc1ccccc1)C1CC1)C(C)(C)C1CCCCC1,3200,"C–C, C–S, Si–H, Si–Si and S–S","C11H20, C10H14S3Si2, CH3 and H"
FC(F)(F)[Si](C(F)(F)F)(C(F)(F)F)[Si](C(F)(F)F)(C(F)(F)F)C(F)(F)F,3200,2 C–F and 2 C–Si,C4F14Si2 and 2 CF2 (difluorocarbene)
[SiH3]N=NC1CCCC(N=N[SiH3])C1,2500,C–N and N–Si,"C6H13N2Si, H3Si and N2"
COC12CC3CC(O)(C1)CC(C(C)(C)C#CC(=O)OBr)(C3)C2,3200,"Br–O, 3 C–C and C–H","C11H16O2, C5H6, CO2 (carbon dioxide) and HBr"
C=Cc1ccc([SiH]2O[Si](c3ccc(C=C)cc3)(c3ccc(C=C)cc3)O[Si](c3ccc(C=C)cc3)(c3ccc(C=C)cc3)O2)cc1,none up to 4000,none,C40H36O3Si3
O=C(S)C#CC1CC(Cl)CC(C(F)(F)F)C1,4000,"3 C–C, C–Cl, C–H and C–S","C6H5, C3H3F3, CO (carbon monoxide), HS and HCl (hydrogen chloride)"


| SMILES | first breaks at (K) | bonds broken | pieces |
| --- | --- | --- | --- |
| O=[N+]([O-])N=NC1CCCC([N+](=O)[O-])C1 | 1000 | C–N and N–N | C6H10NO2, NO2 and N2 (nitrogen) |
| O=[N+]([O-])SSN(SS[N+](=O)[O-])SS[N+](=O)[O-] | 1800 | 3 N–S | N2S4O2, 2 NO2 and S2 |
| O=C([SiH3])C12CC(C#C[SiH]3O[SiH2]O[SiH](C#CC45CC(C(=O)[SiH3])(C4)C5)O3)(C1)C2 | 3200 | 4 C–C and C–Si | C16H19O5Si4 and H3Si |
| ClC12CC(SSC34CC5(SSC67CC(Cl)(C6)C7)CC(SSC67CC(Cl)(C6)C7)(C3)CC(SSC36CC(Cl)(C3)C6)(C4)C5)(C1)C2 | 3200 | 7 C–C, C–Cl, 2 C–H, 2 C–S and S–S | C15H17S5, C5H5ClS2, C5H6ClS, C5H6Cl, HCl (hydrogen chloride) and H |
| C[SiH2][SiH2]C(=O)NC(=O)O[N+](=O)[O-] | 2500 | C–N, C–Si and N–O | CH7Si2, CHNO, CO2 (carbon dioxide) and NO2 |


| SMILES | first breaks at (K) | bonds broken | pieces |
| --- | --- | --- | --- |
| BC12CC(OC#CC3CC34CC4C#COC34CC(B)(C3)C4)(C1)C2 | 2500 | B–C, C–H and C–O | C14H15BO2 and C5H7B |
| NNNC1CC(Br)CC(C2CC2)C1 | 3200 | Br–C, C–C and N–N | C9H15N, H3N2 and Br |
| O=C(N[SiH2]Br)NC12CC3CC(NC(=O)N[SiH2]Br)(C1)CC(NC(=O)N[SiH2]Br)(C3)C2 | 3200 | C–C, 2 C–N and N–H | C12H23Br2N5O2Si2 and CH2BrNOSi |
| [N-]=[N+]=NSSSNC(=O)C(F)(F)O[SiH3] | 1800 | N=N | C2H4F2N2O2S3Si and N2 |
| O=C(NC12CC3CC(CC(C3)C1)C2)C12CC(OOS(=O)(=O)C(=O)NC#CP)(C1)C2 | 1800 | 3 C–C and O–O | C11H16NO, C3H3NO4PS and C5H6O |
| N#CCC12C3C4(c5ccccc5)C5C3(B[SiH3])C1(C(F)(F)F)C5(C#N)C42 | 4000 | B–Si, 6 C–C and 2 C–H | C12H8BF3N2Si, C6H5 and H |
| Clc1ccc2c(Cl)c(Cl)c(Cl)cc2c1 | none up to 4000 | none | C10H4Cl4 |
| COOC(=O)N=NC1COCCOC(P)CO1 | 1800 | 2 C–N and O–O | C6H12O3P, CH3O, CO2 and N2 |
| NO[SiH2]C12C3C4C1([SiH2]ON)C1([SiH2]ON)C2C3([SiH2]ON)C41[SiH2]ON | 3200 | 7 C–C, C–H, 2 C–Si and 2 N–O | C8H17N3O4Si4, SiH2O and 2 H2N |
| COONC(=O)c1ccc(-c2ccc(-c3ccc(-c4ccccc4)cc3)cc2)c(PCl)c1C(C)(C)C(=O)F | 1800 | O–O | C29H23ClFNO3P and CH3O |
| NC(=O)Oc1cc(OC(N)=O)c(OC(N)=O)c(OC(N)=O)c1OC(N)=O | 4000 | 4 C~C, C–H, 2 C–N, 7 C–O and 2 N–H | CH2NO, C3O, 2 CHNO, H3N (ammonia), H2N and 6 other small pieces |
| SC12CC3CC(C1)CC(S)(C3)C2 | 4000 | 6 C–C, 3 C–H and 2 C–S | C4H4, C3H4, C2H2, H2S, CH2 and 2 other small pieces |


SMILES,first breaks at (K),bonds broken,pieces
[N-]=[N+]=NC12C3C4(N=[N+]=[N-])C1(N=[N+]=[N-])C1(N=[N+]=[N-])C2(N=[N+]=[N-])C3(N=[N+]=[N-])C41N=[N+]=[N-],2500,6 C–C and 4 N=N,"C4N8, C4HN5 and 4 N2"
ONSNN[Si]([SiH2]/C=C/C(F)(F)Br)(SC1CCCCC1)[SiH](OCl)c1ccccc1,2500,N–S,C15H23BrClF2N2OS2Si3 and H2NO
O=C(OC1CCCCC1)[SiH2]c1cc2ccc3c([SiH2]C(=O)OC4CCCCC4)ccc4ccc(c1[SiH2]C(=O)OC1CCCCC1)c2c43,3200,"C–C, C–O, 2 C–Si and Si–H","C23H23O2Si3, C7H12O2, C6H11 and CO2"
Oc1ccc([SiH2]c2ccc(O)cc2)cc1,none up to 4000,none,C12H12O2Si